Electron affinities of radicals (calculated, isolated molecules, 298.15 K, from a machine-learned potential, ±2 kJ/mol)

| radical | anion | electron affinity (kJ/mol) |
| --- | --- | --- |
| CN([CH]C=O)C(=O)Cc1ccccc1 | CN([CH-]C=O)C(=O)Cc1ccccc1 | 202.9 |
| CN(CC=O)C(=O)[CH]c1ccccc1 | CN(CC=O)C(=O)[CH-]c1ccccc1 | 202.8 |